Computed conformers (gas phase, atoms numbered as in the SMILES, hydrogens last, from a machine-learned potential, ±0.4 kJ/mol)

NC(=O)c1cnc(B(O)OC(F)(F)F)c(OC(F)(F)F)c1:

| conformer | shape | energy above the lowest (kJ/mol) |
| --- | --- | --- |
| 1 | H22-N1-C2-O3 -8°; N1-C2-C4-C5 17°; N6-C7-B8-O9 1°; C7-B8-O9-H25 0°; C7-B8-O10-C11 180°; hydrogen bond O9-H···N6 2.13 Å | 0.0 |
| 2 | H22-N1-C2-O3 -161°; N1-C2-C4-C5 -159°; N6-C7-B8-O9 -1°; C7-B8-O9-H25 0°; C7-B8-O10-C11 180°; hydrogen bond O9-H···N6 2.14 Å | 2.3 |
| 3 | H22-N1-C2-O3 165°; N1-C2-C4-C5 -15°; N6-C7-B8-O9 -178°; C7-B8-O9-H25 0°; C7-B8-O10-C11 -180° | 11.2 |
| 4 | H22-N1-C2-O3 -8°; N1-C2-C4-C5 19°; N6-C7-B8-O9 139°; C7-B8-O9-H25 5°; C7-B8-O10-C11 -13° | 19.4 |
| 5 | H22-N1-C2-O3 160°; N1-C2-C4-C5 157°; N6-C7-B8-O9 26°; C7-B8-O9-H25 -5°; C7-B8-O10-C11 27°; hydrogen bond O9-H···N6 2.23 Å | 19.8 |

C=C[C@@H]([SiH3])O/C=C\c1ccncc1:

| conformer | shape | energy above the lowest (kJ/mol) |
| --- | --- | --- |
| 1 | C1-C2-C3-Si4 -108°; C2-C3-O5-C6 76°; C3-O5-C6-C7 -175°; C6-C7-C8-C9 1° | 0.0 |
| 2 | C1-C2-C3-Si4 108°; C2-C3-O5-C6 68°; C3-O5-C6-C7 -180°; C6-C7-C8-C9 -1° | 3.0 |
| 3 | C1-C2-C3-Si4 108°; C2-C3-O5-C6 66°; C3-O5-C6-C7 175°; C6-C7-C8-C9 1° | 3.1 |
| 4 | C1-C2-C3-Si4 -114°; C2-C3-O5-C6 154°; C3-O5-C6-C7 171°; C6-C7-C8-C9 -3° | 6.1 |

CC[P@@](C)[C@@H]1CCCC[C@@H](C)[C@@H]1Sc1nn[nH]c1F:

| conformer | shape | energy above the lowest (kJ/mol) |
| --- | --- | --- |
| 1 | C1-C2-P3-C4 74°; C2-P3-C5-C6 -167°; C10-C12-S13-C14 149°; C12-S13-C14-N15 -61° | 0.0 |
| 2 | C1-C2-P3-C4 176°; C2-P3-C5-C6 -71°; C10-C12-S13-C14 129°; C12-S13-C14-N15 -66° | 6.6 |
| 3 | C1-C2-P3-C4 68°; C2-P3-C5-C6 -69°; C10-C12-S13-C14 148°; C12-S13-C14-N15 128° | 9.0 |
| 4 | C1-C2-P3-C4 68°; C2-P3-C5-C6 177°; C10-C12-S13-C14 70°; C12-S13-C14-N15 58° | 10.0 |
| 5 | C1-C2-P3-C4 -56°; C2-P3-C5-C6 -82°; C10-C12-S13-C14 127°; C12-S13-C14-N15 -67° | 12.3 |

CC[P@@](C)[C@@H]1CCCC[C@H](C)[C@H]1Sc1nn[nH]c1F:

| conformer | shape | energy above the lowest (kJ/mol) |
| --- | --- | --- |
| 1 | C1-C2-P3-C4 78°; C2-P3-C5-C6 -155°; C10-C12-S13-C14 78°; C12-S13-C14-N15 -78° | 0.0 |
| 2 | C1-C2-P3-C4 -178°; C2-P3-C5-C6 -149°; C10-C12-S13-C14 77°; C12-S13-C14-N15 89° | 3.9 |
| 3 | C1-C2-P3-C4 76°; C2-P3-C5-C6 -156°; C10-C12-S13-C14 -161°; C12-S13-C14-N15 -91° | 4.7 |
| 4 | C1-C2-P3-C4 -168°; C2-P3-C5-C6 -48°; C10-C12-S13-C14 -174°; C12-S13-C14-N15 -93° | 7.3 |
| 5 | C1-C2-P3-C4 86°; C2-P3-C5-C6 -150°; C10-C12-S13-C14 -144°; C12-S13-C14-N15 55° | 10.4 |

CC[P@@](C)[C@H]1CCCC[C@@H](C)[C@H]1Sc1nn[nH]c1F:

| conformer | shape | energy above the lowest (kJ/mol) |
| --- | --- | --- |
| 1 | C1-C2-P3-C4 66°; C2-P3-C5-C6 66°; C10-C12-S13-C14 -143°; C12-S13-C14-N15 59° | 0.0 |
| 2 | C1-C2-P3-C4 82°; C2-P3-C5-C6 -29°; C10-C12-S13-C14 -144°; C12-S13-C14-N15 -125° | 4.8 |
| 3 | C1-C2-P3-C4 -57°; C2-P3-C5-C6 68°; C10-C12-S13-C14 -145°; C12-S13-C14-N15 60° | 7.5 |
| 4 | C1-C2-P3-C4 76°; C2-P3-C5-C6 82°; C10-C12-S13-C14 -78°; C12-S13-C14-N15 95° | 11.9 |
| 5 | C1-C2-P3-C4 -59°; C2-P3-C5-C6 69°; C10-C12-S13-C14 -80°; C12-S13-C14-N15 102° | 14.1 |